Computed vibrations of OCC/C(O)=C\c1ccc(F)cc1, C10H11FO2 (isolated molecules, harmonic)

Vibrational wavenumbers, cm⁻¹: 33, 64, 72, 113, 169, 200, 243, 291, 320, 344, 380, 416, 426, 444, 473, 522, 581, 613, 632, 650, 721, 776, 822, 831, 838, 860, 895, 902, 961, 977, 979, 1034, 1064, 1093, 1110, 1176, 1179, 1208, 1260, 1262, 1276, 1302, 1314, 1321, 1328, 1383, 1434, 1447, 1462, 1473, 1528, 1552, 1633, 1657, 1738, 3030, 3038, 3081, 3123, 3165, 3184, 3190, 3214, 3215, 3695, 3857
Zero-point energy: 5.243 eV
Entropy at 298.15 K (vibrations below 60 cm^-1 counted as 60): 455.5 J/(mol K)
Rotational constants (GHz): 2.056, 0.331, 0.309